Deprotonation enthalpies (computed, isolated molecules, 298.15 K, ±0.02 eV):

CC(=O)CC(C)(C)C:

ion formed: atom; deprotonation enthalpy (eV)
CC(=O)[CH-]C(C)(C)C: C; 15.788
[CH2-]C(=O)CC(C)(C)C: C; 15.858

NS(=O)(=O)C1(C(F)F)CCCCCC1C(=O)O:

NS(=O)(=O)C1(C(F)F)CCCCCC1C(=O)[O-]: O; 14.069
[NH-]S(=O)(=O)C1(C(F)F)CCCCCC1C(=O)O: N; 14.399
NS(=O)(=O)C1(C(F)F)CCCCC[C-]1C(=O)O: C; 14.838